Calculated conformers (isolated molecules, atoms numbered as in the SMILES, hydrogens last, machine-learned potential, ±0.004 eV)

CN[C@@H]1CC[C@H](S(=O)(=O)c2ccco2)[C@@H](OC)S1:

conformer,shape,ΔE (eV)
1,C1-N2-C3-C4 -174°; C5-C6-S7-O8 -70°; C6-S7-C10-C11 -98°; C6-C15-O16-C17 -168°; N2 on C3 equatorial; S7 on C6 axial; O16 on C15 axial,0.000
2,C1-N2-C3-C4 -70°; C5-C6-S7-O8 145°; C6-S7-C10-C11 98°; C6-C15-O16-C17 -151°; N2 on C3 axial; S7 on C6 equatorial; O16 on C15 equatorial,0.067
3,C1-N2-C3-C4 -88°; C5-C6-S7-O8 43°; C6-S7-C10-C11 93°; C6-C15-O16-C17 -166°,0.071
4,C1-N2-C3-C4 -161°; C5-C6-S7-O8 -168°; C6-S7-C10-C11 108°; C6-C15-O16-C17 -168°; N2 on C3 equatorial; S7 on C6 axial; O16 on C15 axial,0.078
5,C1-N2-C3-C4 -69°; C5-C6-S7-O8 53°; C6-S7-C10-C11 108°; C6-C15-O16-C17 -134°; N2 on C3 axial; S7 on C6 equatorial; O16 on C15 equatorial,0.098

CN[C@@H]1CC[C@H](S(=O)(=O)c2ccnnn2)[C@@H](NN)CN1:

conformer,shape,ΔE (eV)
1,C1-N2-C3-C4 -67°; C5-C6-S7-O8 170°; C6-S7-C10-C11 105°; C6-C16-N17-N18 49°; C16-N17-N18-H35 144°,0.000
2,C1-N2-C3-C4 -69°; C5-C6-S7-O8 179°; C6-S7-C10-C11 -142°; C6-C16-N17-N18 -162°; C16-N17-N18-H35 32°; hydrogen bond N17-H···O8 2.22 Å,0.049
3,C1-N2-C3-C4 -69°; C5-C6-S7-O8 -66°; C6-S7-C10-C11 -98°; C6-C16-N17-N18 73°; C16-N17-N18-H35 -158°,0.108
4,C1-N2-C3-C4 -67°; C5-C6-S7-O8 38°; C6-S7-C10-C11 -126°; C6-C16-N17-N18 -81°; C16-N17-N18-H35 94°; hydrogen bond N20-H···O9 2.26 Å,0.108
5,C1-N2-C3-C4 -67°; C5-C6-S7-O8 -92°; C6-S7-C10-C11 122°; C6-C16-N17-N18 -66°; C16-N17-N18-H35 -150°,0.127